**Calculated electron affinities of radicals (isolated molecules, 298.15 K, from a machine-learned potential, ±0.8 kcal/mol)**

radical: anion; electron affinity (kcal/mol)
N#Cc1nnc([N]S(=O)(=O)c2nnns2)nc1C(F)(F)[N+](=O)[O-]: N#Cc1nnc([N-]S(=O)(=O)c2nnns2)nc1C(F)(F)[N+](=O)[O-]; 129.5